Calculated bonds broken and formed (gas phase, 298.15 K, bond dissociation enthalpies in kJ/mol, ±2 kJ/mol)

Nc1ccc(C=O)s1 + CCl (chloromethane) → CC=O (acetaldehyde) + Nc1ccc(Cl)s1: ΔH 35.7 kJ/mol
  broken: C-C in Nc1ccc(C=O)s1 448.0, C-Cl in CCl (chloromethane) 349.7
  formed: C-C in CC=O (acetaldehyde) 353.0, C-Cl in Nc1ccc(Cl)s1 409.0